Geometry (computed, isolated molecules, Å, at the energy minimum):

COC(S)(CBr)OC, C4H9BrO2S

Rotational constants (GHz): 1.774, 0.705, 0.653

17
C4H9BrO2S
C 1.4698 0.9293 -1.2208
H 1.7612 0.7762 -2.2545
H -2.3258 -0.7069 -0.9573
C -0.1574 0.0321 0.2815
O 0.4799 -0.0529 -0.9473
C 0.7688 0.1904 1.4758
H 1.0711 1.9374 -1.1005
H -1.7451 1.3747 1.4564
H 2.3417 0.7947 -0.5801
H 1.3068 1.1293 1.4388
O -0.8899 -1.1085 0.4860
Br 2.0959 -1.2223 1.5506
C -1.7016 -1.5286 -0.6069
S -1.2533 1.5555 0.2260
H -2.3246 -2.3256 -0.2151
H -1.0865 -1.8996 -1.4224
H 0.1891 0.1248 2.3898

COC(S)(CC(C)=O)OC, C6H12O3S

Rotational constants (GHz): 1.454, 0.852, 0.813

22
C6H12O3S
H -0.8335 0.4677 -1.3874
O 0.9283 2.5844 0.3267
C -0.2108 -0.3361 0.4686
H -3.0650 -1.9376 0.6233
H 2.2659 2.3953 -1.8080
O -1.1585 -1.3599 0.3609
H 1.7382 0.6942 -1.9910
H -1.3800 1.4220 0.0163
C -2.5099 -1.0053 0.6086
H 0.7756 -2.8700 0.3091
S -0.0968 0.1305 2.2594
O 0.9827 -0.8327 -0.0297
C 1.4418 -2.0467 0.5553
H 0.4289 1.3399 2.0208
C 1.4146 1.7232 -1.8396
H 1.5193 -1.9420 1.6372
C -0.5488 0.8691 -0.4141
H 2.4254 -2.2227 0.1328
C 0.6392 1.8067 -0.5582
H -2.6157 -0.4990 1.5677
H -2.9032 -0.3687 -0.1853
H 0.7623 1.9878 -2.6734

COC(S)(CC(N)=O)OC, C5H11NO3S

Rotational constants (GHz): 1.569, 0.885, 0.753

21
C5H11NO3S
H -0.1375 2.0356 -1.3961
H 0.9505 -1.8612 -2.6130
H -1.7598 -0.9426 2.1992
C -0.9239 1.9784 -0.6451
O 1.5983 0.5283 -2.4446
H 1.6785 1.3190 -0.1003
H -1.4664 -2.5823 1.5751
C -1.5174 -1.5301 1.3149
H 1.1728 0.5819 2.6457
H -2.2675 -1.3666 0.5456
O -0.2182 -1.1881 0.8353
H 0.6428 -2.0258 -0.9174
C 0.0041 0.1651 0.6157
C 1.3592 0.2825 -0.0772
N 1.0976 -1.5416 -1.6720
S 0.0209 1.1113 2.2216
O -1.0574 0.6501 -0.1410
C 1.3479 -0.2172 -1.5157
H -1.8796 2.2138 -1.1011
H 2.0769 -0.2921 0.5078
H -0.7218 2.6818 0.1627

COC(S)(COC(C)=O)OC, C6H12O4S

Rotational constants (GHz): 1.412, 0.654, 0.599

23
C6H12O4S
H 0.2123 -1.6491 2.8711
H 0.9679 -1.2251 1.3151
H -1.7929 0.8558 -0.9749
C 0.6686 -1.6598 -2.6543
H 1.7894 0.9520 1.9897
H 0.1300 -2.6041 -2.6263
H -0.6419 -1.9681 1.3444
O 0.5761 1.0683 0.3032
O -0.4068 0.4912 -2.6807
H -1.5150 2.8766 0.2944
H 2.3898 1.8817 0.5950
O -0.7317 -0.9078 -0.9360
S -1.5967 2.2189 1.4571
H -2.3426 -0.3773 0.1909
H 0.9801 -1.4278 -3.6661
H 1.5422 -1.7553 -2.0116
C 1.5182 1.6488 1.1977
C 0.0290 -1.2861 1.8647
C -0.1989 -0.5557 -2.1315
C -1.4781 0.1029 -0.2590
H 1.1184 2.5582 1.6437
O -0.5598 0.0011 2.0217
C -0.6576 0.7606 0.8517

COC([SiH3])(CC#N)OC, C5H11NO2Si

Rotational constants (GHz): 1.815, 1.128, 0.893

20
C5H11NO2Si
H -1.7533 1.9025 -0.4885
C -2.4748 -0.5289 0.4642
C -0.6689 2.0124 -0.4417
H -1.6040 -0.3234 -1.4225
H -0.4323 3.0007 -0.0613
H 0.9998 -2.5561 1.1427
N -3.3485 -0.3094 1.1882
H 2.6114 -0.0300 -1.8932
H -0.2396 1.8917 -1.4361
H -1.2904 -1.8582 -0.6350
C 2.1491 -0.0411 -0.9112
H 2.2473 0.9405 -0.4475
C -1.3763 -0.7861 -0.4620
O -0.0974 1.0867 0.4777
O 0.7860 -0.3787 -1.1132
H 1.7589 -0.5033 2.1711
Si 0.6064 -1.2013 1.5797
H -0.5022 -1.2844 2.5431
C -0.0241 -0.2473 0.0364
H 2.6528 -0.7864 -0.2909

COC([SiH3])(CCF)OC, C5H13FO2Si

Rotational constants (GHz): 1.660, 1.040, 0.925

22
C5H13FO2Si
H -2.0681 -2.3284 1.2993
H -1.3890 -2.1481 -0.3381
H 2.8905 0.1192 -0.3195
H 2.1642 -1.1202 1.6094
Si 1.8714 -0.8115 0.2008
O -0.4328 0.0770 -1.1764
H -0.1414 3.2870 0.6907
H -1.2449 2.2343 -0.2203
H 1.2537 -0.1223 -2.3787
C -0.9102 -0.5362 1.0121
C -0.5828 2.2960 0.6436
C -1.2113 -1.9845 0.7227
H -0.6088 -0.4259 2.0543
H 0.7852 1.5489 -1.9932
H -1.1563 2.1204 1.5548
H -0.1988 0.5773 -3.1139
H -1.8366 0.0229 0.8613
C 0.4079 0.5501 -2.2139
O 0.5008 1.3844 0.5245
C 0.1602 0.0695 0.1090
H 1.8711 -2.0338 -0.6226
F -0.1241 -2.7761 1.0938